Computed proton affinities (gas phase, 298.15 K, ±2 kJ/mol)

Cc1cccnc1CC#N:

ion formed	atom	proton affinity (kJ/mol)
Cc1ccc[nH+]c1CC#N	N	926
Cc1cccnc1CC#[NH+]	N	823

Nc1ccc(C=C(O)CS)cc1:

ion formed	atom	proton affinity (kJ/mol)
[NH3+]c1ccc(C=C(O)CS)cc1	N	902
Nc1ccc(C=C(O)C[SH2+])cc1	S	826
Nc1ccc(C=C([OH2+])CS)cc1	O	816

NC(=O)C1=CCCC1CF:

ion formed	atom	proton affinity (kJ/mol)
NC(=[OH+])C1=CCCC1CF	O	918

CCC=CCC(N)=O:

ion formed	atom	proton affinity (kJ/mol)
CCC=CCC(N)=[OH+]	O	897

C=Cc1cc(S(=O)(=O)c2cccc(N)n2)ccc1C:

ion formed	atom	proton affinity (kJ/mol)
C=Cc1cc(S(=O)(=O)c2cccc(N)[nH+]2)ccc1C	N	947
C=Cc1cc(S(=O)(=[OH+])c2cccc(N)n2)ccc1C	O	893
C=Cc1cc(S(=O)(=O)c2cccc([NH3+])n2)ccc1C	N	853

O=[N+]([O-])C=NO:

ion formed	atom	proton affinity (kJ/mol)
O=[N+]([O-])C=[NH+]O	N	743

NCc1ccncc1C(N)=O:

ion formed	atom	proton affinity (kJ/mol)
NC(=O)c1cnccc1C[NH3+]	N	963
NCc1cc[nH+]cc1C(N)=O	N	942

FC1CCCC(Br)N1:

ion formed	atom	proton affinity (kJ/mol)
FC1CCCC(Br)[NH2+]1	N	867

CP(C)C1C(N)NCN1CC(F)(F)C(C)(C)C:

ion formed	atom	proton affinity (kJ/mol)
C[PH+](C)C1C(N)NCN1CC(F)(F)C(C)(C)C	P	979
CP(C)C1C(N)NC[NH+]1CC(F)(F)C(C)(C)C	N	977
CP(C)C1C(N)[NH2+]CN1CC(F)(F)C(C)(C)C	N	974
CP(C)C1C([NH3+])NCN1CC(F)(F)C(C)(C)C	N	959

C#Cc1ccc2cccc(C#N)c2c1:

ion formed	atom	proton affinity (kJ/mol)
C#Cc1ccc2cccc(C#[NH+])c2c1	N	823

C=CCC(=NO)[Si](C)(C)C:

ion formed	atom	proton affinity (kJ/mol)
C=CCC(=[NH+]O)[Si](C)(C)C	N	913

CC(=O)Cc1cc[nH]c1:

ion formed	atom	proton affinity (kJ/mol)
CC(=[OH+])Cc1cc[nH]c1	O	879